## Tautomeric equilibria, computed (isolated molecules, 298.15 K, ±0.4 kcal/mol)

tautomer A        tautomer B        ΔH (A to B) (kcal/mol)  ΔG (A to B) (kcal/mol)
C=C(O)OC(C)S      CC(=O)OC(C)S      -27.5                   -27.8
OC=CCc1ccc(F)cc1  O=CCCc1ccc(F)cc1  -8.8                    -8.8